Computed reaction enthalpies from bond strengths (isolated molecules, 298.15 K, bond dissociation enthalpies in kJ/mol, ±2 kJ/mol)

OCc1cnc(F)nc1 + N (ammonia) -> NCO + Fc1ncccn1
Broken: C-C in OCc1cnc(F)nc1 426, N-H in N (ammonia) 449
Formed: C-N in NCO 369, C-H in Fc1ncccn1 486
ΔH = 875 - 855 = 20 kJ/mol

O=CC1CC(C(=O)O)C(=O)O1 + ClCl (chlorine) -> O=CC1CC(Cl)C(=O)O1 + O=C(O)Cl
Broken: C-C in O=CC1CC(C(=O)O)C(=O)O1 354, Cl-Cl in ClCl (chlorine) 242
Formed: C-Cl in O=CC1CC(Cl)C(=O)O1 315, C-Cl in O=C(O)Cl 352
ΔH = 596 - 667 = -71 kJ/mol